## Isomers of C10H11FO2S, calculated (gas phase, 298.15 K, ±0.6 kcal/mol)

isomer                          relative enthalpy (kcal/mol)
CS(=O)(=O)C/C=C/c1ccc(F)cc1     0.0
C/C(=C\c1ccc(F)cc1)S(C)(=O)=O   0.9
C[S@@](=O)C/C(O)=C/c1ccc(F)cc1  5.3